Bonds broken and formed (computed, gas phase, 298.15 K, bond dissociation enthalpies in kJ/mol, ±2 kJ/mol):

CSc1csc(Br)n1 + CCl -> C + ClCSc1csc(Br)n1; broken H-C in CSc1csc(Br)n1 397.0, C-Cl in CCl 349.7; formed H-C in C 438.0, C-Cl in ClCSc1csc(Br)n1 321.5; ΔH 746.7 - 759.5 = -12.8 kJ/mol